**Conformers of N#CC[C@@H]1C=CC1, calculated (gas phase, atoms numbered as in the SMILES, hydrogens last, machine-learned potential, ±0.1 kcal/mol)**

conformer,shape,ΔE (kcal/mol)
1,C2-C3-C4-C5 170°,0.00
2,C2-C3-C4-C5 -70°,0.06
3,C2-C3-C4-C5 51°,0.30

14
N#CC[C@@H]1C=CC1 conformer 1, 0.00 kcal/mol
N 2.936 -0.108 1.653
C 2.138 -0.464 0.895
C 1.095 -0.888 -0.040
C -0.268 -0.335 0.360
C -1.374 -0.505 -0.661
C -1.543 0.812 -0.836
C -0.459 1.201 0.145
H 1.079 -1.978 -0.069
H 1.359 -0.536 -1.039
H -0.523 -0.665 1.367
H -1.851 -1.384 -1.074
H -2.216 1.399 -1.444
H -0.784 1.751 1.026
H 0.411 1.700 -0.284

14
N#CC[C@@H]1C=CC1 conformer 2, 0.06 kcal/mol
N -3.197 0.362 1.237
C -2.298 -0.167 0.738
C -1.131 -0.801 0.125
C 0.156 -0.070 0.491
C 0.343 1.305 -0.116
C 1.416 0.945 -0.833
C 1.407 -0.488 -0.347
H -1.090 -1.841 0.450
H -1.264 -0.794 -0.958
H 0.315 -0.114 1.569
H -0.206 2.227 0.010
H 2.072 1.478 -1.506
H 2.269 -0.796 0.244
H 1.206 -1.245 -1.105

14
N#CC[C@@H]1C=CC1 conformer 3, 0.30 kcal/mol
N 0.968 -1.981 1.836
C 1.148 -0.972 1.300
C 1.365 0.295 0.600
C 0.173 0.694 -0.267
C -1.197 0.693 0.378
C -1.691 -0.237 -0.449
C -0.400 -0.405 -1.221
H 1.566 1.065 1.345
H 2.261 0.193 -0.013
H 0.425 1.621 -0.784
H -1.607 1.249 1.209
H -2.658 -0.707 -0.546
H -0.430 -0.128 -2.274
H 0.077 -1.380 -1.116